Enthalpies of isomers of C10H17N (calculated, gas phase, 298.15 K, machine-learned potential, ±0.2 kcal/mol)

| isomer | relative enthalpy (kcal/mol) |
| --- | --- |
| CC(C)(C)[C@@H]1CC[C@@H]1CC#N | 4.1 |
| CC(C)(C)[C@@H]1CC[C@H]1CC#N | 0.0 |